**Computed conformers (gas phase, atoms numbered as in the SMILES, hydrogens last, ±0.4 kJ/mol)**

**C#CC[C@H](O)CC(C)=O**

| conformer | shape | relative energy (kJ/mol) |
| --- | --- | --- |
| 1 | C2-C3-C4-O5 -177°; C3-C4-O5-H14 176°; C3-C4-C6-C7 -180°; C4-C6-C7-C8 173°; hydrogen bond O5-H···O9 2.08 Å | 0.00 |
| 2 | C2-C3-C4-O5 -177°; C3-C4-O5-H14 -71°; C3-C4-C6-C7 64°; C4-C6-C7-C8 -162°; hydrogen bond O5-H···O9 2.03 Å | 2.64 |
| 3 | C2-C3-C4-O5 67°; C3-C4-O5-H14 175°; C3-C4-C6-C7 -179°; C4-C6-C7-C8 175°; hydrogen bond O5-H···O9 2.07 Å | 5.51 |
| 4 | C2-C3-C4-O5 60°; C3-C4-O5-H14 -53°; C3-C4-C6-C7 -68°; C4-C6-C7-C8 176° | 7.93 |

**C#CCCC(=O)C[C@H](C)O**

| conformer | shape | relative energy (kJ/mol) |
| --- | --- | --- |
| 1 | C2-C3-C4-C5 180°; C3-C4-C5-O6 -7°; C4-C5-C7-C8 170°; C5-C7-C8-C9 -179°; C7-C8-O10-H22 -62°; hydrogen bond O10-H···O6 2.08 Å | 0.00 |
| 2 | C2-C3-C4-C5 -70°; C3-C4-C5-O6 -23°; C4-C5-C7-C8 168°; C5-C7-C8-C9 -179°; C7-C8-O10-H22 -61°; hydrogen bond O10-H···O6 2.07 Å | 2.16 |
| 3 | C2-C3-C4-C5 179°; C3-C4-C5-O6 6°; C4-C5-C7-C8 -163°; C5-C7-C8-C9 65°; C7-C8-O10-H22 59°; hydrogen bond O10-H···O6 2.05 Å | 5.18 |
| 4 | C2-C3-C4-C5 -63°; C3-C4-C5-O6 -70°; C4-C5-C7-C8 -169°; C5-C7-C8-C9 67°; C7-C8-O10-H22 61°; hydrogen bond O10-H···O6 2.08 Å | 7.43 |
| 5 | C2-C3-C4-C5 -178°; C3-C4-C5-O6 -85°; C4-C5-C7-C8 -163°; C5-C7-C8-C9 66°; C7-C8-O10-H22 59°; hydrogen bond O10-H···O6 2.06 Å | 11.79 |

**C#CCCC(=O)C[C@H](O)B(O)O**

| conformer | shape | relative energy (kJ/mol) |
| --- | --- | --- |
| 1 | C2-C3-C4-C5 -180°; C3-C4-C5-O6 6°; C4-C5-C7-C8 -160°; C5-C7-C8-O9 69°; C7-C8-O9-H21 73°; hydrogen bond O11-H···O9 2.20 Å | 0.00 |
| 2 | C2-C3-C4-C5 -72°; C3-C4-C5-O6 -20°; C4-C5-C7-C8 -171°; C5-C7-C8-O9 71°; C7-C8-O9-H21 69°; hydrogen bond O11-H···O9 2.20 Å | 4.79 |
| 3 | C2-C3-C4-C5 -176°; C3-C4-C5-O6 -93°; C4-C5-C7-C8 -144°; C5-C7-C8-O9 71°; C7-C8-O9-H21 -134°; hydrogen bond O9-H···O12 2.11 Å | 13.21 |
| 4 | C2-C3-C4-C5 62°; C3-C4-C5-O6 69°; C4-C5-C7-C8 164°; C5-C7-C8-O9 -164°; C7-C8-O9-H21 -48°; hydrogen bond O11-H···O9 2.18 Å; hydrogen bond O12-H···O6 1.86 Å | 13.97 |
| 5 | C2-C3-C4-C5 -73°; C3-C4-C5-O6 -12°; C4-C5-C7-C8 131°; C5-C7-C8-O9 -65°; C7-C8-O9-H21 -147°; hydrogen bond O9-H···O11 2.21 Å | 30.45 |

**C#CCCC(=O)C[C@H](O)C#N**

| conformer | shape | relative energy (kJ/mol) |
| --- | --- | --- |
| 1 | C2-C3-C4-C5 -179°; C3-C4-C5-O6 -5°; C4-C5-C7-C8 163°; C5-C7-C8-O9 61°; C7-C8-O9-H20 -58°; hydrogen bond O9-H···O6 2.01 Å | 0.00 |
| 2 | C2-C3-C4-C5 -71°; C3-C4-C5-O6 -21°; C4-C5-C7-C8 156°; C5-C7-C8-O9 61°; C7-C8-O9-H20 -54°; hydrogen bond O9-H···O6 1.99 Å | 0.90 |
| 3 | C2-C3-C4-C5 60°; C3-C4-C5-O6 69°; C4-C5-C7-C8 169°; C5-C7-C8-O9 57°; C7-C8-O9-H20 -59°; hydrogen bond O9-H···O6 2.01 Å | 2.13 |
| 4 | C2-C3-C4-C5 -65°; C3-C4-C5-O6 -52°; C4-C5-C7-C8 171°; C5-C7-C8-O9 59°; C7-C8-O9-H20 -59°; hydrogen bond O9-H···O6 2.03 Å | 2.23 |
| 5 | C2-C3-C4-C5 55°; C3-C4-C5-O6 -139°; C4-C5-C7-C8 179°; C5-C7-C8-O9 -62°; C7-C8-O9-H20 68°; hydrogen bond O9-H···O6 2.12 Å | 5.55 |

**C#CCCC(=O)C[C@H](O)C(C)=O**

| conformer | shape | relative energy (kJ/mol) |
| --- | --- | --- |
| 1 | C2-C3-C4-C5 180°; C3-C4-C5-O6 0°; C4-C5-C7-C8 -110°; C5-C7-C8-O9 61°; C7-C8-O9-H21 -132°; hydrogen bond O9-H···O12 1.96 Å | 0.00 |
| 2 | C2-C3-C4-C5 73°; C3-C4-C5-O6 10°; C4-C5-C7-C8 -113°; C5-C7-C8-O9 62°; C7-C8-O9-H21 -133°; hydrogen bond O9-H···O12 1.95 Å | 2.39 |
| 3 | C2-C3-C4-C5 57°; C3-C4-C5-O6 -137°; C4-C5-C7-C8 161°; C5-C7-C8-O9 66°; C7-C8-O9-H21 -56°; hydrogen bond O9-H···O6 2.04 Å | 4.31 |
| 4 | C2-C3-C4-C5 -176°; C3-C4-C5-O6 -100°; C4-C5-C7-C8 -128°; C5-C7-C8-O9 64°; C7-C8-O9-H21 -134°; hydrogen bond O9-H···O12 1.96 Å | 5.95 |

**C#CCCC(=O)C[C@H](O)CC**

| conformer | shape | relative energy (kJ/mol) |
| --- | --- | --- |
| 1 | C2-C3-C4-C5 -64°; C3-C4-C5-O6 -66°; C4-C5-C7-C8 -174°; C5-C7-C8-O9 -61°; C7-C8-O9-H20 63°; hydrogen bond O9-H···O6 2.10 Å | 0.00 |
| 2 | C2-C3-C4-C5 -66°; C3-C4-C5-O6 -51°; C4-C5-C7-C8 -179°; C5-C7-C8-O9 -59°; C7-C8-O9-H20 65°; hydrogen bond O9-H···O6 2.11 Å | 0.24 |
| 3 | C2-C3-C4-C5 70°; C3-C4-C5-O6 22°; C4-C5-C7-C8 -168°; C5-C7-C8-O9 -64°; C7-C8-O9-H20 62°; hydrogen bond O9-H···O6 2.10 Å | 2.63 |
| 4 | C2-C3-C4-C5 -178°; C3-C4-C5-O6 -84°; C4-C5-C7-C8 -170°; C5-C7-C8-O9 -61°; C7-C8-O9-H20 63°; hydrogen bond O9-H···O6 2.09 Å | 4.49 |
| 5 | C2-C3-C4-C5 -70°; C3-C4-C5-O6 -20°; C4-C5-C7-C8 160°; C5-C7-C8-O9 61°; C7-C8-O9-H20 -56°; hydrogen bond O9-H···O6 2.04 Å | 4.87 |